# Deprotonation enthalpies of C=COC(C=CN)S(C)(=O)=O (calculated, isolated molecules, 298.15 K, ±0.5 kcal/mol)

| ion formed | atom | deprotonation enthalpy (kcal/mol) |
| --- | --- | --- |
| C=COC(C=C[NH-])S(C)(=O)=O | N | 352.7 |
| C=CO[C-](C=CN)S(C)(=O)=O | C | 359.5 |
| C=COC(C=CN)S([CH2-])(=O)=O | C | 363.1 |